**Geometry, computed (isolated molecules, Å, at the energy minimum)**

37
C12H19N5O
H 0.508 -1.509 -2.723
H -1.759 0.390 -2.027
C 1.148 0.003 -0.438
H 0.602 3.124 -3.730
C -0.615 0.426 4.888
C -0.286 1.355 -4.220
H 1.520 2.481 -1.647
C 1.085 0.392 -1.915
N -0.051 -0.067 -4.092
H 1.769 0.714 0.112
C -1.121 -1.044 -0.566
H -0.208 2.115 -1.661
N -0.321 -0.349 5.955
C 0.258 -1.548 4.183
H -1.890 -1.267 -2.578
H 0.809 -0.279 -4.585
C 0.214 -1.562 5.552
C -0.227 -0.090 0.216
N -0.053 -0.606 1.571
H -0.300 1.611 -5.278
H 2.077 0.239 -2.351
H -1.038 1.409 4.981
N 0.758 2.138 -3.562
C 0.758 1.867 -2.127
H -2.098 -1.109 -0.085
H -0.696 0.896 0.283
H 1.626 -0.976 -0.343
N -0.430 0.197 2.461
C 0.100 -0.495 -2.696
C -0.267 -0.287 3.754
C -1.261 -0.581 -2.011
H -1.279 1.571 -3.806
H 0.512 -2.315 6.257
H -0.468 -0.086 6.910
H -0.677 -2.043 -0.533
H 0.591 -2.185 2.475
O 0.709 -2.531 3.378

Structure: Oc1c[nH]cc1/N=N/[C@@H]1CC[C@H]2NCNC[C@H]2C1

32
C14H9ClF3N3O2
H -4.335 -1.754 -2.200
C 2.167 1.062 2.390
C 1.136 -0.186 -0.826
C -0.121 -0.851 -0.458
F 4.458 2.484 -1.290
C 3.202 2.298 -0.939
C -2.439 -1.558 -1.012
H 0.532 -1.501 1.467
H 3.166 0.667 2.420
H -0.525 1.824 0.771
C -1.480 -2.160 1.092
H -3.084 -0.396 -3.906
O -1.459 -2.750 2.323
F 2.429 2.455 -2.010
N -2.691 -0.669 -3.024
C 1.350 1.597 3.340
F 2.860 3.236 -0.063
H 1.537 -0.353 -1.816
O 3.106 1.043 -0.429
Cl -0.440 0.603 -3.646
C -1.434 -0.341 -2.630
C -3.328 -1.408 -2.062
C -0.272 -1.487 0.744
N 1.440 1.107 1.215
C -1.220 -0.880 -1.370
H -3.460 -2.725 0.528
N 0.143 1.980 2.788
H -2.309 -3.165 2.485
H 1.556 1.735 4.386
C 0.230 1.672 1.524
C 1.837 0.629 -0.038
C -2.551 -2.208 0.248

Structure: Oc1cc(/C=C(/OC(F)(F)F)n2ccnc2)c2c(Cl)[nH]cc2c1

24
C9H6F3N5O
H 3.161 -3.054 1.898
C -0.395 0.309 0.030
H -0.699 -0.398 2.077
N 1.043 -2.991 4.172
F -2.835 3.222 -3.016
H -2.094 1.238 0.984
F -1.464 2.252 -4.363
N 2.199 -3.456 3.727
C -1.584 2.831 -3.142
C -1.493 1.169 0.085
C -0.061 -0.507 1.199
C 1.188 -2.070 2.316
C -1.148 1.882 -2.052
N 0.935 -1.307 1.179
H 0.676 -3.267 5.065
O 0.728 0.982 -3.332
F -0.807 3.921 -3.172
H 0.297 1.441 -4.059
C -0.029 1.051 -2.214
N 0.386 -2.162 3.384
N -1.861 1.940 -0.931
H 1.200 -0.402 -1.227
C 2.312 -2.879 2.533
C 0.345 0.253 -1.143

Structure: Oc1cc(/C=N/c2cn[nH]n2)cnc1C(F)(F)F